## Conformers (calculated, gas phase, atoms numbered as in the SMILES, hydrogens last, ±0.1 kcal/mol)

### O=C(Nc1[nH]c(S)cc1C(=O)Nc1nc[nH]n1)NC1CCOCC1

| conformer | shape | energy above the lowest (kcal/mol) |
| --- | --- | --- |
| 1 | O1-C2-N3-C4 3°; C2-N3-C4-N5 -2°; N5-C6-S7-H27 83°; C8-C9-C10-O11 178°; C9-C10-N12-C13 -178°; N18 on C19 equatorial; hydrogen bond N3-H···O11 1.93 Å; hydrogen bond N5-H···O1 2.04 Å | 0.00 |
| 2 | O1-C2-N3-C4 -1°; C2-N3-C4-N5 1°; N5-C6-S7-H27 177°; C8-C9-C10-O11 -180°; C9-C10-N12-C13 180°; N18 on C19 equatorial; hydrogen bond N3-H···O11 1.93 Å; hydrogen bond N5-H···O1 2.01 Å | 3.65 |
| 3 | O1-C2-N3-C4 0°; C2-N3-C4-N5 0°; N5-C6-S7-H27 -85°; C8-C9-C10-O11 -180°; C9-C10-N12-C13 -179°; hydrogen bond N3-H···O11 1.93 Å; hydrogen bond N5-H···O1 2.04 Å | 4.67 |
| 4 | O1-C2-N3-C4 0°; C2-N3-C4-N5 1°; N5-C6-S7-H27 84°; C8-C9-C10-O11 179°; C9-C10-N12-C13 180°; hydrogen bond N3-H···O11 1.93 Å; hydrogen bond N5-H···O1 2.04 Å | 5.46 |

### O=C(Nc1[nH]cc2c1CCCCC2)[C@@H]1CCCc2ncoc2C1

| conformer | shape | energy above the lowest (kcal/mol) |
| --- | --- | --- |
| 1 | O1-C2-N3-C4 -2°; C2-N3-C4-N5 3°; O1-C2-C14-C15 77°; hydrogen bond N5-H···O1 2.04 Å | 0.00 |
| 2 | O1-C2-N3-C4 -1°; C2-N3-C4-N5 2°; O1-C2-C14-C15 -159°; hydrogen bond N5-H···O1 2.04 Å | 1.12 |
| 3 | O1-C2-N3-C4 0°; C2-N3-C4-N5 0°; O1-C2-C14-C15 67°; hydrogen bond N5-H···O1 2.05 Å | 2.32 |
| 4 | O1-C2-N3-C4 -2°; C2-N3-C4-N5 0°; O1-C2-C14-C15 75°; hydrogen bond N5-H···O1 2.05 Å | 2.33 |
| 5 | O1-C2-N3-C4 3°; C2-N3-C4-N5 -9°; O1-C2-C14-C15 35°; hydrogen bond N5-H···O1 2.05 Å | 3.02 |

### O=C(Nc1[nH]cc2ccccc12)[C@@H]1CC[C@@H]2CCCNO[C@H]2CC1

| conformer | shape | energy above the lowest (kcal/mol) |
| --- | --- | --- |
| 1 | O1-C2-N3-C4 1°; C2-N3-C4-N5 -1°; O1-C2-C13-C14 51°; hydrogen bond N5-H···O1 2.00 Å | 0.00 |
| 2 | O1-C2-N3-C4 1°; C2-N3-C4-N5 -1°; O1-C2-C13-C14 50°; hydrogen bond N5-H···O1 2.01 Å | 0.04 |
| 3 | O1-C2-N3-C4 -2°; C2-N3-C4-N5 1°; O1-C2-C13-C14 76°; hydrogen bond N5-H···O1 2.00 Å | 0.17 |
| 4 | O1-C2-N3-C4 -3°; C2-N3-C4-N5 3°; O1-C2-C13-C14 82°; hydrogen bond N5-H···O1 2.00 Å | 0.24 |
| 5 | O1-C2-N3-C4 1°; C2-N3-C4-N5 -1°; O1-C2-C13-C14 176°; hydrogen bond N5-H···O1 1.99 Å | 1.06 |

### O=C(Nc1[nH]cc2ccccc12)[C@@H]1CC[C@H]2CCCNO[C@@H]2CC1

| conformer | shape | energy above the lowest (kcal/mol) |
| --- | --- | --- |
| 1 | O1-C2-N3-C4 0°; C2-N3-C4-N5 0°; O1-C2-C13-C14 64°; hydrogen bond N5-H···O1 2.00 Å | 0.00 |
| 2 | O1-C2-N3-C4 -2°; C2-N3-C4-N5 1°; O1-C2-C13-C14 73°; hydrogen bond N5-H···O1 2.00 Å | 0.04 |
| 3 | O1-C2-N3-C4 2°; C2-N3-C4-N5 0°; O1-C2-C13-C14 -73°; hydrogen bond N5-H···O1 1.99 Å | 3.18 |
| 4 | O1-C2-N3-C4 -1°; C2-N3-C4-N5 0°; O1-C2-C13-C14 66°; hydrogen bond N5-H···O1 1.99 Å | 5.07 |

### O=C(Nc1[nH]cc2cnccc12)N[C@@]12CCCCC[C@H]1CCC2

| conformer | shape | energy above the lowest (kcal/mol) |
| --- | --- | --- |
| 1 | O1-C2-N3-C4 177°; C2-N3-C4-N5 110°; O1-C2-N13-C14 6°; C2-N13-C14-C15 61° | 0.00 |
| 2 | O1-C2-N3-C4 2°; C2-N3-C4-N5 -2°; O1-C2-N13-C14 7°; C2-N13-C14-C15 56°; hydrogen bond N5-H···O1 1.99 Å | 1.26 |
| 3 | O1-C2-N3-C4 2°; C2-N3-C4-N5 1°; O1-C2-N13-C14 10°; C2-N13-C14-C15 59°; hydrogen bond N5-H···O1 1.98 Å | 1.59 |
| 4 | O1-C2-N3-C4 -4°; C2-N3-C4-N5 3°; O1-C2-N13-C14 -8°; C2-N13-C14-C15 63°; hydrogen bond N5-H···O1 1.98 Å | 3.21 |
| 5 | O1-C2-N3-C4 0°; C2-N3-C4-N5 0°; O1-C2-N13-C14 170°; C2-N13-C14-C15 72°; hydrogen bond N5-H···O1 1.97 Å | 3.41 |

### O=C(Nc1[nH]nnc1/N=C\c1ccc2cocc2c1)[C@@H]1CCNC1

| conformer | shape | energy above the lowest (kcal/mol) |
| --- | --- | --- |
| 1 | O1-C2-N3-C4 -1°; C2-N3-C4-N5 -1°; N7-C8-N9-C10 29°; N9-C10-C11-C12 33°; O1-C2-C20-C21 -108°; hydrogen bond N3-H···N23 2.07 Å; hydrogen bond N5-H···O1 2.12 Å | 0.00 |
| 2 | O1-C2-N3-C4 2°; C2-N3-C4-N5 0°; N7-C8-N9-C10 -22°; N9-C10-C11-C12 -37°; O1-C2-C20-C21 46°; hydrogen bond N5-H···O1 2.15 Å | 2.19 |
| 3 | O1-C2-N3-C4 1°; C2-N3-C4-N5 -1°; N7-C8-N9-C10 1°; N9-C10-C11-C12 -178°; O1-C2-C20-C21 35°; hydrogen bond N5-H···O1 2.14 Å | 2.92 |
| 4 | O1-C2-N3-C4 -8°; C2-N3-C4-N5 4°; N7-C8-N9-C10 -144°; N9-C10-C11-C12 44°; O1-C2-C20-C21 2°; hydrogen bond N5-H···O1 2.08 Å | 3.75 |